**Conformers of C=CC[C@@H](C)C(=C)c1cnn(CC(=O)[C@@H]2CCC[C@H](C)[C@H]2C)n1 (calculated, isolated molecules, atoms numbered as in the SMILES, hydrogens last, machine-learned potential, ±0.1 kcal/mol)**

conformer,shape,ΔE (kcal/mol)
1,C1-C2-C3-C4 114°; C2-C3-C4-C5 -66°; C3-C4-C6-C7 -113°; C4-C6-C8-C9 -160°; N10-N11-C12-C13 84°; C13 on C15 equatorial; C20 on C19 equatorial; C22 on C21 equatorial,0.00
2,C1-C2-C3-C4 -121°; C2-C3-C4-C5 65°; C3-C4-C6-C7 110°; C4-C6-C8-C9 -162°; N10-N11-C12-C13 -86°; C13 on C15 equatorial; C20 on C19 equatorial; C22 on C21 equatorial,1.02
3,C1-C2-C3-C4 -7°; C2-C3-C4-C5 172°; C3-C4-C6-C7 134°; C4-C6-C8-C9 152°; N10-N11-C12-C13 95°; C13 on C15 equatorial; C20 on C19 equatorial; C22 on C21 equatorial,2.77
4,C1-C2-C3-C4 132°; C2-C3-C4-C5 172°; C3-C4-C6-C7 -22°; C4-C6-C8-C9 -3°; N10-N11-C12-C13 -79°; C13 on C15 equatorial; C20 on C19 equatorial; C22 on C21 equatorial,3.04
5,C1-C2-C3-C4 120°; C2-C3-C4-C5 178°; C3-C4-C6-C7 125°; C4-C6-C8-C9 -14°; N10-N11-C12-C13 -88°; C13 on C15 equatorial; C20 on C19 equatorial; C22 on C21 equatorial,3.15